# Computed electron affinities of radicals (gas phase, 298.15 K, from a machine-learned potential, ±2 kJ/mol)

radical                             anion                                electron affinity (kJ/mol)
[NH]CC(CC1CCC1)C1CO1                [NH-]CC(CC1CCC1)C1CO1                102.8
[NH]CC(CC1CCC1)c1ccccc1             [NH-]CC(CC1CCC1)c1ccccc1             100.0
NCC([CH]C=O)c1ccc([N+](=O)[O-])cc1  NCC([CH-]C=O)c1ccc([N+](=O)[O-])cc1  251.6
[NH]CC(CCCl)OC(F)(F)F               [NH-]CC(CCCl)OC(F)(F)F               147.9
[NH]CC(CCCl)[N+](=O)[O-]            [NH-]CC(CCCl)[N+](=O)[O-]            178.9